Computed bond strengths of CC(OC(=O)C1CCNC(B(O)O)C1)c1ncsn1 (gas phase, 298.15 K, machine-learned potential, ±3 kJ/mol):

bond	radicals formed	bond dissociation enthalpy (kJ/mol)
C-O	C[CH]c1ncsn1 + [O]C(=O)C1CCNC(B(O)O)C1	329
C-H	CC(OC(=O)C1CCN[C](B(O)O)C1)c1ncsn1 + hydrogen atom, [H]	348
C-C	methyl radical, [CH3] + O=C(O[CH]c1ncsn1)C1CCNC(B(O)O)C1	352
C-H	C[C](OC(=O)C1CCNC(B(O)O)C1)c1ncsn1 + hydrogen atom, [H]	374
C-H	CC(OC(=O)[C]1CCNC(B(O)O)C1)c1ncsn1 + hydrogen atom, [H]	379
N-H	CC(OC(=O)C1CC[N]C(B(O)O)C1)c1ncsn1 + hydrogen atom, [H]	391
C-H	CC(OC(=O)C1C[CH]NC(B(O)O)C1)c1ncsn1 + hydrogen atom, [H]	392
C-C	CC(O[C]=O)c1ncsn1 + OB(O)C1C[CH]CCN1	394
C-B	CC(OC(=O)C1C[CH]NCC1)c1ncsn1 + O[B]O	405
C-H	CC(OC(=O)C1[CH]C(B(O)O)NCC1)c1ncsn1 + hydrogen atom, [H]	416
C-H	CC(OC(=O)C1[CH]CNC(B(O)O)C1)c1ncsn1 + hydrogen atom, [H]	417
C-O	CC([O])c1ncsn1 + O=[C]C1CCNC(B(O)O)C1	428
C-H	[CH2]C(OC(=O)C1CCNC(B(O)O)C1)c1ncsn1 + hydrogen atom, [H]	434
C-C	C[CH]OC(=O)C1CCNC(B(O)O)C1 + [c]1ncsn1	441
C-H	CC(OC(=O)C1CCNC(B(O)O)C1)c1n[c]sn1 + hydrogen atom, [H]	472
O-H	CC(OC(=O)C1CCNC(B([O])O)C1)c1ncsn1 + hydrogen atom, [H]	478
B-O	CC(OC(=O)C1CCNC([B]O)C1)c1ncsn1 + hydroxyl radical, [OH]	631